# Reaction enthalpies from bond strengths (calculated, isolated molecules, 298.15 K, bond dissociation enthalpies in kcal/mol, from a machine-learned potential, ±0.6 kcal/mol)

Cc1ccc(-c2cccc(C)c2)cc1 + hydrogen ([H][H]) → (4-methylphenyl)benzene (Cc1ccc(-c2ccccc2)cc1) + methane (C)
Broken: C-C in Cc1ccc(-c2cccc(C)c2)cc1 103.1, H-H in hydrogen ([H][H]) 104.1
Formed: C-H in (4-methylphenyl)benzene (Cc1ccc(-c2ccccc2)cc1) 112.5, C-H in methane (C) 104.7
ΔH = 207.2 - 217.2 = -10.0 kcal/mol

COCC1C=CC(Cl)C=C1 + chloromethane (CCl) → CCOC + ClC1C=CC(Cl)C=C1
Broken: C-C in COCC1C=CC(Cl)C=C1 61.3, C-Cl in chloromethane (CCl) 83.6
Formed: C-C in CCOC 87.2, C-Cl in ClC1C=CC(Cl)C=C1 58.7
ΔH = 144.9 - 145.9 = -1.0 kcal/mol